**Calculated deprotonation enthalpies (isolated molecules, 298.15 K, ±0.5 kcal/mol)**

C#Cc1ccc(CO)nn1:

ion formed          atom  deprotonation enthalpy (kcal/mol)
[C-]#Cc1ccc(CO)nn1  C     360.6
C#Cc1ccc(C[O-])nn1  O     360.7

CCC(N)C(=O)NCNC(C)=O:

ion formed                 atom  deprotonation enthalpy (kcal/mol)
CCC(N)C(=O)[N-]CNC(C)=O    N     347.9
CCC(N)C(=O)NC[N-]C(C)=O    N     349.4
CC[C-](N)C(=O)NCNC(C)=O    C     367.0
[CH2-]C(=O)NCNC(=O)C(N)CC  C     367.1

C#Cc1ccc2ccc(C(C)(C)C)nc2c1:

ion formed                      atom  deprotonation enthalpy (kcal/mol)
[C-]#Cc1ccc2ccc(C(C)(C)C)nc2c1  C     367.3

C#CCC(N)COC:

ion formed       atom  deprotonation enthalpy (kcal/mol)
[C-]#CCC(N)COC   C     375.3
C#CCC([NH-])COC  N     387.7

CSCN=CCC#N:

ion formed      atom  deprotonation enthalpy (kcal/mol)
CSCN=C[CH-]C#N  C     339.7